Reaction thermochemistry (computed, gas phase, 298.15 K, ±0.7 kcal/mol)

| reaction | ΔH (kcal/mol) |
| --- | --- |
| CC(c1ncc[nH]1)S(C)(=O)=O + ClCl (chlorine) -> CS(=O)(=O)C(CCl)c1ncc[nH]1 + Cl (hydrogen chloride) | -25.0 |